Conformers (calculated, gas phase, atoms numbered as in the SMILES, hydrogens last, from a machine-learned potential, ±0.004 eV):

CS(=O)(=O)COC(=S)CC(F)F

conformer	shape	relative energy (eV)
1	C1-S2-C5-O6 -65°; S2-C5-O6-C7 -93°; C5-O6-C7-S8 -14°; O6-C7-C9-C10 -76°; C7-C9-C10-F11 -168°	0.000
2	C1-S2-C5-O6 -59°; S2-C5-O6-C7 173°; C5-O6-C7-S8 3°; O6-C7-C9-C10 98°; C7-C9-C10-F11 -60°	0.010
3	C1-S2-C5-O6 73°; S2-C5-O6-C7 -104°; C5-O6-C7-S8 1°; O6-C7-C9-C10 53°; C7-C9-C10-F11 177°	0.041
4	C1-S2-C5-O6 64°; S2-C5-O6-C7 177°; C5-O6-C7-S8 4°; O6-C7-C9-C10 59°; C7-C9-C10-F11 65°	0.047
5	C1-S2-C5-O6 59°; S2-C5-O6-C7 -178°; C5-O6-C7-S8 -3°; O6-C7-C9-C10 -74°; C7-C9-C10-F11 65°	0.060

CC(C)([C@H]1CCNC[C@H](OC(F)(F)F)C1)[Si](C)(C)C

conformer	shape	relative energy (eV)
1	C1-C2-C4-C5 45°; C8-C9-O10-C11 99°; C9-O10-C11-F12 -179°; C1-C2-Si16-C17 66°	0.000
2	C1-C2-C4-C5 -54°; C8-C9-O10-C11 102°; C9-O10-C11-F12 -177°; C1-C2-Si16-C17 73°	0.048
3	C1-C2-C4-C5 69°; C8-C9-O10-C11 105°; C9-O10-C11-F12 -57°; C1-C2-Si16-C17 75°	0.053
4	C1-C2-C4-C5 179°; C8-C9-O10-C11 127°; C9-O10-C11-F12 178°; C1-C2-Si16-C17 150°	0.145

CC(C)([C@H]1CCNC[C@@H](OC(F)(F)F)C1)[Si](C)(C)C

conformer	shape	relative energy (eV)
1	C1-C2-C4-C5 -175°; C8-C9-O10-C11 -128°; C9-O10-C11-F12 -58°; C1-C2-Si16-C17 -43°	0.000
2	C1-C2-C4-C5 44°; C8-C9-O10-C11 -137°; C9-O10-C11-F12 -176°; C1-C2-Si16-C17 -77°	0.010
3	C1-C2-C4-C5 65°; C8-C9-O10-C11 -135°; C9-O10-C11-F12 -177°; C1-C2-Si16-C17 -44°	0.038
4	C1-C2-C4-C5 63°; C8-C9-O10-C11 -134°; C9-O10-C11-F12 -177°; C1-C2-Si16-C17 -178°	0.070

C#Cc1cnc(COC(F)(F)F)s1

conformer	shape	relative energy (eV)
1	N5-C6-C7-O8 -162°; C6-C7-O8-C9 -166°; C7-O8-C9-F10 -57°	0.000
2	N5-C6-C7-O8 160°; C6-C7-O8-C9 -96°; C7-O8-C9-F10 175°	0.016
3	N5-C6-C7-O8 -130°; C6-C7-O8-C9 -121°; C7-O8-C9-F10 -61°	0.032

CC(=O)Nc1cccc(/C=C/CC(N)=O)c1

conformer	shape	relative energy (eV)
1	C1-C2-N4-C5 -177°; C2-N4-C5-C6 176°; C8-C9-C10-C11 177°; C10-C11-C12-C13 -110°; C11-C12-C13-N14 28°	0.000
2	C1-C2-N4-C5 178°; C2-N4-C5-C6 179°; C8-C9-C10-C11 172°; C10-C11-C12-C13 -111°; C11-C12-C13-N14 26°	0.004
3	C1-C2-N4-C5 -177°; C2-N4-C5-C6 176°; C8-C9-C10-C11 -17°; C10-C11-C12-C13 110°; C11-C12-C13-N14 -33°	0.014
4	C1-C2-N4-C5 178°; C2-N4-C5-C6 -177°; C8-C9-C10-C11 -11°; C10-C11-C12-C13 -110°; C11-C12-C13-N14 28°	0.015
5	C1-C2-N4-C5 -177°; C2-N4-C5-C6 -4°; C8-C9-C10-C11 -163°; C10-C11-C12-C13 121°; C11-C12-C13-N14 -87°	0.061

CC(=O)Nc1cccc(/C=C\CC(N)=O)c1

conformer	shape	relative energy (eV)
1	C1-C2-N4-C5 179°; C2-N4-C5-C6 -153°; C8-C9-C10-C11 138°; C10-C11-C12-C13 121°; C11-C12-C13-N14 -120°; hydrogen bond N14-H···O3 1.97 Å	0.000
2	C1-C2-N4-C5 -176°; C2-N4-C5-C6 144°; C8-C9-C10-C11 -136°; C10-C11-C12-C13 58°; C11-C12-C13-N14 -138°; hydrogen bond N14-H···O3 2.01 Å	0.116
3	C1-C2-N4-C5 -177°; C2-N4-C5-C6 -3°; C8-C9-C10-C11 -144°; C10-C11-C12-C13 -102°; C11-C12-C13-N14 -77°	0.123
4	C1-C2-N4-C5 -173°; C2-N4-C5-C6 11°; C8-C9-C10-C11 152°; C10-C11-C12-C13 -45°; C11-C12-C13-N14 -41°	0.139